Distorted molecules: calculated positions (bohr) and forces (hartree/bohr, ±0.00018); atoms in the order of the SMILES, hydrogens last

# C=C[C@@H](O/C=C\CO)c1ccc(C(F)(F)F)cc1

Energy above the relaxed shape: 0.0143 hartree

atom x y z Fx Fy Fz
C1 -3.297 1.113 5.549 0.0006 0.0005 0.0004
C2 -4.044 -0.745 4.031 -0.0003 -0.0002 -0.0002
C3 -2.448 -1.969 2.033 -0.0011 0.0035 -0.0033
O4 -3.965 -2.034 -0.205 -0.0001 0.0000 0.0007
C5 -3.048 -3.641 -2.010 0.0003 -0.0005 -0.0002
C6 -2.979 -3.033 -4.452 -0.0003 0.0006 0.0006
C7 -3.620 -0.474 -5.461 0.0001 -0.0004 0.0002
O8 -1.440 0.744 -6.472 -0.0004 0.0000 -0.0006
C9 0.022 -0.637 1.532 0.0170 -0.0336 0.0246
C10 2.276 -1.582 2.489 0.0021 -0.0069 0.0045
C11 4.547 -0.325 2.050 -0.0005 -0.0003 0.0004
C12 4.549 1.875 0.627 0.0092 0.0034 -0.0007
C13 6.962 3.299 0.194 0.0006 -0.0013 0.0006
F14 8.998 1.837 0.495 0.0006 0.0000 -0.0001
F15 7.198 5.236 1.811 -0.0001 0.0004 0.0001
F16 7.068 4.277 -2.135 -0.0002 -0.0001 0.0000
C17 2.300 2.837 -0.351 0.0488 0.0111 0.0006
C18 0.223 1.513 0.185 -0.1168 0.0432 -0.0460
H19 -1.424 1.919 5.422 -0.0002 0.0000 0.0000
H20 -4.555 1.869 6.968 0.0000 -0.0001 0.0000
H21 -5.932 -1.522 4.187 0.0000 0.0000 -0.0001
H22 -2.045 -3.924 2.600 0.0008 0.0005 -0.0002
H23 -2.439 -5.474 -1.313 -0.0001 0.0003 -0.0001
H24 -2.324 -4.452 -5.766 0.0003 -0.0002 -0.0003
H25 -4.944 -0.613 -7.027 -0.0001 0.0000 -0.0002
H26 -4.490 0.670 -3.984 0.0001 0.0001 0.0001
H27 -0.149 0.671 -5.201 0.0003 0.0001 0.0006
H28 2.272 -3.312 3.578 0.0010 -0.0006 0.0006
H29 6.297 -1.066 2.795 -0.0001 0.0001 -0.0003
H30 2.320 4.551 -1.461 -0.0037 -0.0016 0.0003
H31 -1.710 2.318 -0.635 0.0420 -0.0178 0.0180

# CC(=O)OC1=C[C@@H]1CCO

Energy above the relaxed shape: 0.0150 hartree

atom x y z Fx Fy Fz
C1 -3.531 -5.202 0.267 -0.0063 -0.0336 0.0157
C2 -2.838 -2.545 0.158 -0.0018 0.0239 -0.0037
O3 -3.106 -1.012 1.793 -0.0019 0.0069 0.0133
O4 -1.857 -1.945 -2.131 0.0148 0.0214 -0.0158
C5 -0.860 0.496 -2.473 -0.0339 -0.0746 0.0567
C6 -0.201 2.098 -4.054 0.0211 0.0527 -0.0756
C7 0.373 2.693 -1.300 0.0132 -0.0088 0.0063
C8 3.074 2.537 -0.263 0.0023 0.0261 -0.0280
C9 3.148 2.341 2.580 -0.0224 -0.0474 -0.0189
O10 2.034 -0.111 3.325 0.0305 0.0239 0.0023
H11 -1.767 -6.283 0.442 -0.0054 0.0005 0.0007
H12 -4.432 -5.812 -1.449 -0.0018 -0.0006 -0.0084
H13 -4.804 -5.676 1.874 0.0137 0.0096 -0.0107
H14 0.007 2.779 -6.024 -0.0018 -0.0078 0.0222
H15 -0.797 4.084 -0.376 -0.0035 0.0036 0.0039
H16 3.975 4.405 -0.837 -0.0040 -0.0211 0.0073
H17 4.118 0.991 -1.257 -0.0075 0.0110 0.0125
H18 5.063 2.292 3.161 0.0156 0.0008 0.0128
H19 2.120 3.871 3.401 -0.0050 0.0108 0.0099
H20 0.266 -0.001 3.081 -0.0160 0.0027 -0.0025

# O=C1C[C@@H](Cc2ccccc2)CCN1[N+](=O)[O-]

Energy above the relaxed shape: 0.0265 hartree

atom x y z Fx Fy Fz
O1 0.387 4.069 7.107 -0.0030 -0.0137 -0.0105
C2 -0.479 2.923 5.329 -0.0116 0.0290 -0.0043
C3 0.260 0.397 4.421 0.0250 -0.0218 0.0262
C4 0.516 0.088 1.619 -0.0060 0.0029 -0.0186
C5 1.134 -2.652 0.928 0.0322 0.0003 -0.0148
C6 1.596 -3.050 -1.926 -0.0430 -0.0054 0.0264
C7 3.745 -2.191 -3.071 0.0221 0.0112 0.0369
C8 4.074 -2.488 -5.600 0.0322 0.0188 -0.0567
C9 2.263 -3.512 -7.154 -0.0467 -0.0279 0.0514
C10 0.020 -4.513 -5.931 0.0190 0.0195 -0.0215
C11 -0.362 -4.189 -3.375 0.0274 0.0036 0.0023
C12 -1.921 1.024 0.351 -0.0233 -0.0261 0.0510
C13 -2.538 3.700 1.127 0.0413 -0.0048 -0.0346
N14 -2.461 3.897 3.792 -0.0193 0.0304 0.0371
N15 -3.465 6.385 4.653 0.0108 -0.0513 0.0567
O16 -4.020 6.443 6.911 0.0023 0.0040 -0.0296
O17 -3.633 7.979 3.111 -0.0060 0.0314 -0.0278
H18 -1.114 -0.967 5.173 0.0012 0.0024 -0.0015
H19 2.077 0.043 5.390 -0.0078 -0.0040 -0.0052
H20 2.064 1.271 0.954 0.0030 0.0027 -0.0010
H21 2.911 -3.281 1.904 -0.0168 0.0074 -0.0032
H22 -0.379 -3.847 1.547 -0.0092 -0.0089 0.0039
H23 5.235 -1.312 -1.860 -0.0134 -0.0080 -0.0144
H24 5.770 -1.739 -6.613 -0.0122 -0.0071 0.0172
H25 2.455 -3.787 -9.101 0.0071 0.0007 -0.0249
H26 -1.460 -5.358 -7.044 -0.0001 -0.0028 -0.0039
H27 -2.042 -4.920 -2.488 -0.0022 0.0010 0.0029
H28 -3.526 -0.208 1.053 0.0156 0.0091 -0.0050
H29 -1.913 0.746 -1.592 0.0045 0.0026 -0.0376
H30 -1.082 4.914 0.255 -0.0043 0.0015 0.0031
H31 -4.284 4.314 0.358 -0.0192 0.0033 -0.0001

# O=c1cc(OC(F)(F)F)[nH]c(=O)[nH]1

Energy above the relaxed shape: 0.0438 hartree

atom x y z Fx Fy Fz
O1 2.448 -0.922 5.245 -0.0280 -0.0270 -0.0509
C2 1.606 -1.335 3.037 0.0247 0.0973 0.0556
C3 0.391 0.799 1.619 -0.0183 -0.0140 0.0123
C4 -0.410 0.313 -0.753 0.0416 -0.0441 0.0418
O5 -1.662 1.859 -2.204 -0.0147 0.0178 -0.0499
C6 -2.499 4.290 -1.464 0.0034 -0.0772 0.0169
F7 -0.557 5.680 -0.863 -0.0109 0.0116 0.0073
F8 -3.713 5.113 -3.384 -0.0081 0.0213 -0.0117
F9 -4.113 3.800 0.447 0.0121 0.0304 -0.0037
N10 0.234 -2.074 -1.897 -0.0573 0.0640 -0.0536
C11 1.549 -4.005 -0.857 -0.0012 0.0440 0.0214
O12 2.065 -5.816 -2.086 0.0124 -0.0283 0.0092
N13 2.274 -3.325 1.663 0.0149 -0.0832 -0.0281
H14 -0.257 2.550 2.578 0.0146 -0.0215 -0.0035
H15 -0.491 -2.242 -3.780 0.0212 -0.0048 0.0422
H16 3.229 -4.745 2.592 -0.0064 0.0139 -0.0053